Calculated positions (Å), relaxed molecules. Atoms in the order of the SMILES, hydrogens last

| atom | x (Å) | y (Å) | z (Å) |
| --- | --- | --- | --- |
| C1 | -0.926 | 1.507 | 3.003 |
| C2 | -0.426 | 0.352 | 2.569 |
| C3 | -1.207 | -0.648 | 1.771 |
| C4 | -1.427 | -1.884 | 2.618 |
| F5 | -2.113 | -2.838 | 1.874 |
| N6 | -0.470 | -1.047 | 0.580 |
| C7 | -0.238 | -0.063 | -0.380 |
| C8 | -0.230 | -0.252 | -1.703 |
| C9 | 0.166 | 0.818 | -2.678 |
| C10 | 1.495 | 0.460 | -3.324 |
| C11 | 2.735 | 0.759 | -2.520 |
| O12 | 1.546 | -0.059 | -4.417 |
| H13 | -1.942 | 1.799 | 2.769 |
| H14 | -0.336 | 2.187 | 3.599 |
| H15 | 0.598 | 0.075 | 2.794 |
| H16 | -2.190 | -0.225 | 1.523 |
| H17 | -0.474 | -2.320 | 2.914 |
| H18 | -2.025 | -1.646 | 3.496 |
| H19 | -0.844 | -1.898 | 0.184 |
| H20 | -0.007 | 0.912 | 0.034 |
| H21 | -0.466 | -1.228 | -2.113 |
| H22 | -0.569 | 0.916 | -3.475 |
| H23 | 0.259 | 1.772 | -2.156 |
| H24 | 3.596 | 0.277 | -2.969 |
| H25 | 2.606 | 0.432 | -1.489 |
| H26 | 2.891 | 1.839 | -2.504 |

SMILES: C=C[C@H](CF)N/C=C/CC(C)=O

---

| atom | x (Å) | y (Å) | z (Å) |
| --- | --- | --- | --- |
| C1 | -0.591 | -3.040 | -1.002 |
| C2 | -0.888 | -2.072 | -1.956 |
| C3 | -1.070 | -0.748 | -1.571 |
| C4 | -0.961 | -0.369 | -0.233 |
| C5 | -1.107 | 1.074 | 0.168 |
| C6 | 0.172 | 1.884 | -0.078 |
| C7 | 1.331 | 1.355 | 0.713 |
| C8 | 2.289 | 2.242 | 1.367 |
| O9 | 1.266 | 1.590 | 2.126 |
| C10 | -0.666 | -1.349 | 0.714 |
| C11 | -0.483 | -2.674 | 0.336 |
| H12 | -0.447 | -4.069 | -1.299 |
| H13 | -0.978 | -2.348 | -2.996 |
| H14 | -1.306 | 0.001 | -2.318 |
| H15 | -1.359 | 1.137 | 1.227 |
| H16 | -1.926 | 1.529 | -0.391 |
| H17 | 0.001 | 2.924 | 0.200 |
| H18 | 0.427 | 1.858 | -1.141 |
| H19 | 1.662 | 0.353 | 0.462 |
| H20 | 2.167 | 3.314 | 1.265 |
| H21 | 3.295 | 1.895 | 1.567 |
| H22 | -0.576 | -1.066 | 1.756 |
| H23 | -0.256 | -3.420 | 1.084 |

SMILES: c1ccc(CC[C@H]2CO2)cc1

---

| atom | x (Å) | y (Å) | z (Å) |
| --- | --- | --- | --- |
| C1 | 2.383 | 0.937 | 1.961 |
| N2 | 1.118 | 0.357 | 1.545 |
| C3 | 1.178 | -1.094 | 1.638 |
| C4 | 0.776 | 0.765 | 0.198 |
| C5 | -0.704 | 0.590 | -0.104 |
| N6 | -1.601 | 0.516 | 0.796 |
| P7 | -1.143 | 0.614 | -1.889 |
| C8 | -0.602 | -1.097 | -2.311 |
| C9 | -2.946 | 0.348 | -1.775 |
| H10 | 2.322 | 2.022 | 1.918 |
| H11 | 3.221 | 0.608 | 1.328 |
| H12 | 2.596 | 0.643 | 2.987 |
| H13 | 1.378 | -1.386 | 2.667 |
| H14 | 0.226 | -1.525 | 1.335 |
| H15 | 1.970 | -1.510 | 0.997 |
| H16 | 1.377 | 0.233 | -0.559 |
| H17 | 1.004 | 1.826 | 0.077 |
| H18 | -1.142 | 0.562 | 1.712 |
| H19 | -1.065 | -1.836 | -1.657 |
| H20 | 0.482 | -1.183 | -2.245 |
| H21 | -0.888 | -1.305 | -3.341 |
| H22 | -3.325 | 0.129 | -2.774 |
| H23 | -3.425 | 1.255 | -1.413 |
| H24 | -3.186 | -0.465 | -1.093 |

SMILES: CN(C)CC(=N)P(C)C

---

| atom | x (Å) | y (Å) | z (Å) |
| --- | --- | --- | --- |
| C1 | -2.228 | 0.766 | 2.854 |
| O2 | -1.662 | -0.242 | 2.046 |
| C3 | -0.383 | 0.118 | 1.597 |
| C4 | 0.247 | -0.897 | 0.677 |
| C5 | 0.311 | -0.003 | -0.318 |
| O6 | 0.794 | 0.060 | -1.592 |
| C7 | 1.414 | -1.044 | -2.112 |
| C8 | 1.857 | -0.768 | -3.515 |
| O9 | 1.558 | -2.067 | -1.508 |
| C10 | -0.339 | 1.138 | 0.400 |
| H11 | -3.215 | 0.426 | 3.149 |
| H12 | -2.321 | 1.709 | 2.307 |
| H13 | -1.622 | 0.939 | 3.749 |
| H14 | 0.242 | 0.427 | 2.442 |
| H15 | 0.540 | -1.922 | 0.807 |
| H16 | 2.505 | 0.105 | -3.531 |
| H17 | 0.988 | -0.547 | -4.132 |
| H18 | 2.381 | -1.634 | -3.902 |
| H19 | 0.268 | 2.032 | 0.539 |
| H20 | -1.333 | 1.402 | 0.043 |

SMILES: CO[C@H]1C=C(OC(C)=O)C1

---

| atom | x (Å) | y (Å) | z (Å) |
| --- | --- | --- | --- |
| C1 | -1.812 | -1.002 | 0.856 |
| C2 | -0.523 | -0.867 | 0.505 |
| C3 | 0.450 | -1.980 | 0.778 |
| C4 | -0.036 | 0.361 | -0.151 |
| C5 | -1.040 | 1.449 | -0.407 |
| C6 | 1.269 | 0.462 | -0.493 |
| C7 | 1.906 | 1.606 | -1.147 |
| O8 | 3.089 | 1.619 | -1.423 |
| H9 | -2.157 | -1.907 | 1.336 |
| H10 | -2.545 | -0.231 | 0.681 |
| H11 | 0.897 | -2.352 | -0.143 |
| H12 | 1.262 | -1.647 | 1.425 |
| H13 | -0.057 | -2.808 | 1.269 |
| H14 | -1.843 | 1.079 | -1.043 |
| H15 | -0.605 | 2.316 | -0.889 |
| H16 | -1.490 | 1.776 | 0.530 |
| H17 | 1.952 | -0.349 | -0.288 |
| H18 | 1.281 | 2.477 | -1.394 |

SMILES: C=C(C)/C(C)=C/C=O

---

| atom | x (Å) | y (Å) | z (Å) |
| --- | --- | --- | --- |
| C1 | 1.269 | 1.281 | -0.442 |
| C2 | 1.033 | 0.080 | 0.463 |
| C3 | -0.448 | -0.184 | 0.684 |
| S4 | -0.766 | -1.534 | 1.863 |
| C5 | -1.152 | -0.536 | -0.604 |
| O6 | -0.699 | -1.257 | -1.454 |
| O7 | -2.364 | 0.038 | -0.697 |
| H8 | 0.786 | 2.174 | -0.043 |
| H9 | 2.332 | 1.490 | -0.537 |
| H10 | 0.877 | 1.101 | -1.443 |
| H11 | 1.494 | 0.236 | 1.439 |
| H12 | 1.482 | -0.814 | 0.029 |
| H13 | -0.938 | 0.682 | 1.126 |
| H14 | -0.150 | -2.476 | 1.139 |
| H15 | -2.754 | -0.281 | -1.521 |

SMILES: CC[C@H](S)C(=O)O